**Reaction thermochemistry, computed (gas phase, 298.15 K, ±0.6 kcal/mol)**

reaction: reaction enthalpy (kcal/mol)
CC(C)(C)CC(N)CN + C = CC(N)CC(C)(C)C + CN: 5.8
CC(C)(C)CC(N)CN + C = CC(C)(C)C + CC(N)CN: -0.3